**Geometry, calculated (isolated molecules, Å, at the energy minimum)**

26
C7H12BrFO3S2
O -1.053 2.662 0.732
C -3.315 1.796 -0.247
S 1.088 0.333 -2.197
F 1.651 -2.300 -2.278
H 0.963 0.121 2.305
H -1.192 -0.495 -2.016
O -1.641 -0.585 -1.162
H -3.706 2.807 -0.340
H 2.940 -0.403 0.882
S -1.567 1.948 -0.404
H -3.684 1.160 -1.045
C -0.977 0.245 -0.266
H -3.548 1.387 0.732
C 1.443 -0.854 2.302
H 3.016 -1.048 -1.559
H 0.489 -1.880 -0.187
C 0.534 0.272 -0.449
C 1.233 -1.084 -0.218
H 2.122 -0.921 3.145
Br 0.024 -2.137 2.673
C 1.933 -1.154 -1.576
C 2.145 -1.148 0.992
H 2.620 -2.129 1.038
O -1.263 2.399 -1.734
H 0.965 1.089 0.128
H -1.221 -0.080 0.749

Structure: CS(=O)(=O)[C@@H](O)[C@@H]1S[C@H](F)[C@H]1CCBr